Bond lengths and angles, computed (isolated molecules, atoms numbered as in the SMILES, hydrogens last):

**CSc1cccc(/N=C/c2n[nH]cc2CNc2ccccn2)c1**

bond: length (Å)
C1-S2: 1.795
S2-C3: 1.758
C3:C4: 1.401
C4:C5: 1.385
C5:C6: 1.393
C6:C7: 1.393
C7-N8: 1.412
N8=C9: 1.280
C9-C10: 1.451
C10:N11: 1.338
N11:N12: 1.334
N12:C13: 1.356
C13:C14: 1.373
C14-C15: 1.498
C15-N16: 1.452
N16-C17: 1.376
C17:C18: 1.409
C18:C19: 1.376
C19:C20: 1.398
C20:C21: 1.381
C21:N22: 1.341
C7:C23: 1.397
C23:C3: 1.390
C14:C10: 1.420
N22:C17: 1.334

angle: value (degrees)
C1-S2-C3: 102.7
S2-C3-C4: 116.5
S2-C3-C23: 124.0
C4-C3-C23: 119.5
C3-C4-C5: 120.0
C4-C5-C6: 120.8
C5-C6-C7: 119.2
C6-C7-N8: 122.5
C6-C7-C23: 120.3
N8-C7-C23: 117.2
C7-N8-C9: 118.0
N8-C9-C10: 122.1
C9-C10-N11: 117.9
C9-C10-C14: 130.3

**CSc1cccc(/N=C\c2n[nH]cc2CNc2ccccn2)c1**

bond: length (Å)
C1-S2: 1.795
S2-C3: 1.758
C3:C4: 1.394
C4:C5: 1.395
C5:C6: 1.385
C6:C7: 1.398
C7-N8: 1.407
N8=C9: 1.276
C9-C10: 1.474
C10:N11: 1.337
N11:N12: 1.334
N12:C13: 1.353
C13:C14: 1.377
C14-C15: 1.494
C15-N16: 1.447
N16-C17: 1.379
C17:C18: 1.404
C18:C19: 1.384
C19:C20: 1.391
C20:C21: 1.387
C21:N22: 1.333
C7:C23: 1.391
C23:C3: 1.398
C14:C10: 1.420
N22:C17: 1.338

angle: value (degrees)
C1-S2-C3: 102.7
S2-C3-C4: 124.4
S2-C3-C23: 115.9
C4-C3-C23: 119.6
C3-C4-C5: 119.5
C4-C5-C6: 121.1
C5-C6-C7: 119.4
C6-C7-N8: 118.7
C6-C7-C23: 119.9
N8-C7-C23: 121.3
C7-N8-C9: 121.5
N8-C9-C10: 130.1
C9-C10-N11: 115.8
C9-C10-C14: 132.8

**CC(=O)Cc1ccc([SiH3])o1**

bond: length (Å)
C1-C2: 1.504
C2=O3: 1.209
C2-C4: 1.527
C4-C5: 1.482
C5:C6: 1.358
C6:C7: 1.429
C7:C8: 1.363
C8-Si9: 1.852
C8:O10: 1.378
O10:C5: 1.360

angle: value (degrees)
C1-C2-O3: 122.6
C1-C2-C4: 117.2
O3-C2-C4: 120.3
C2-C4-C5: 113.9
C4-C5-C6: 133.7
C4-C5-O10: 116.1
C6-C5-O10: 110.2
C5-C6-C7: 106.2
C6-C7-C8: 107.2
C7-C8-Si9: 132.5
C7-C8-O10: 108.7
Si9-C8-O10: 118.8
C8-O10-C5: 107.7

**COCCC(=O)O/N=C\NC(C)=O**

bond: length (Å)
C1-O2: 1.419
O2-C3: 1.420
C3-C4: 1.528
C4-C5: 1.506
C5=O6: 1.198
C5-O7: 1.354
O7-N8: 1.447
N8=C9: 1.281
C9-N10: 1.368
N10-C11: 1.388
C11-C12: 1.504
C11=O13: 1.209

angle: value (degrees)
C1-O2-C3: 113.1
O2-C3-C4: 112.8
C3-C4-C5: 108.0
C4-C5-O6: 125.2
C4-C5-O7: 109.4
O6-C5-O7: 125.2
C5-O7-N8: 113.7
O7-N8-C9: 109.2
N8-C9-N10: 127.4
C9-N10-C11: 121.0
N10-C11-C12: 113.9
N10-C11-O13: 122.1
C12-C11-O13: 124.0

**O=C(CCl)C(O)O**

bond: length (Å)
O1=C2: 1.207
C2-C3: 1.508
C3-Cl4: 1.781
C2-C5: 1.531
C5-O6: 1.379
C5-O7: 1.412

angle: value (degrees)
O1-C2-C3: 121.8
O1-C2-C5: 119.8
C3-C2-C5: 118.2
C2-C3-Cl4: 110.3
C2-C5-O6: 110.6
C2-C5-O7: 102.9
O6-C5-O7: 113.5

**N#C/C=C/C=N/C(N)=O**

bond: length (Å)
N1#C2: 1.158
C2-C3: 1.427
C3=C4: 1.343
C4-C5: 1.452
C5=N6: 1.278
N6-C7: 1.444
C7-N8: 1.347
C7=O9: 1.211

angle: value (degrees)
N1-C2-C3: 179.2
C2-C3-C4: 122.1
C3-C4-C5: 121.0
C4-C5-N6: 120.0
C5-N6-C7: 113.5
N6-C7-N8: 109.7
N6-C7-O9: 125.3
N8-C7-O9: 125.0